Conformers, computed (isolated molecules, atoms numbered as in the SMILES, hydrogens last, ±0.4 kJ/mol)

CNc1cccc([N+](=O)[O-])c1NC(=O)Nc1nonc1C:

conformer  shape                                                                                                                                                                                                relative energy (kJ/mol)
1          C1-N2-C3-C4 5°; C6-C7-N8-O9 142°; C7-C11-N12-C13 -127°; C11-N12-C13-O14 -5°; N12-C13-N15-C16 3°; hydrogen bond N2-H···O14 1.90 Å; hydrogen bond N12-H···O9 2.05 Å; hydrogen bond N12-H···N17 1.99 Å  0.0
2          C1-N2-C3-C4 6°; C6-C7-N8-O9 149°; C7-C11-N12-C13 -128°; C11-N12-C13-O14 -8°; N12-C13-N15-C16 174°; hydrogen bond N2-H···O14 1.90 Å; hydrogen bond N12-H···O9 1.87 Å                                  2.1
3          C1-N2-C3-C4 15°; C6-C7-N8-O9 34°; C7-C11-N12-C13 103°; C11-N12-C13-O14 -153°; N12-C13-N15-C16 176°; hydrogen bond N12-H···O10 2.05 Å                                                                 3.5
4          C1-N2-C3-C4 7°; C6-C7-N8-O9 147°; C7-C11-N12-C13 -125°; C11-N12-C13-O14 -17°; N12-C13-N15-C16 -176°; hydrogen bond N2-H···O14 1.88 Å; hydrogen bond N12-H···O9 1.90 Å                                4.6
5          C1-N2-C3-C4 -12°; C6-C7-N8-O9 127°; C7-C11-N12-C13 109°; C11-N12-C13-O14 135°; N12-C13-N15-C16 -180°; hydrogen bond N15-H···O9 2.00 Å                                                                13.9

CNc1cccc([Si](C)(C)CC(C)(C)C)n1:

conformer  shape                                                                          relative energy (kJ/mol)
1          C1-N2-C3-C4 168°; C6-C7-Si8-C9 113°; C7-Si8-C11-C12 74°; Si8-C11-C12-C13 74°   0.0
2          C1-N2-C3-C4 168°; C6-C7-Si8-C9 3°; C7-Si8-C11-C12 -73°; Si8-C11-C12-C13 -73°   0.1
3          C1-N2-C3-C4 17°; C6-C7-Si8-C9 144°; C7-Si8-C11-C12 -45°; Si8-C11-C12-C13 74°   1.4
4          C1-N2-C3-C4 168°; C6-C7-Si8-C9 155°; C7-Si8-C11-C12 -71°; Si8-C11-C12-C13 53°  3.5

CNc1cccc2c(C#CONc3nnsn3)cccc12:

conformer  shape                                                           relative energy (kJ/mol)
1          C1-N2-C3-C4 11°; C10-O11-N12-C13 97°; O11-N12-C13-N14 147°      0.0
2          C1-N2-C3-C4 -11°; C10-O11-N12-C13 97°; O11-N12-C13-N14 147°     0.1
3          C1-N2-C3-C4 -11°; C10-O11-N12-C13 103°; O11-N12-C13-N14 148°    1.4
4          C1-N2-C3-C4 -11°; C10-O11-N12-C13 -108°; O11-N12-C13-N14 -149°  2.4
5          C1-N2-C3-C4 -11°; C10-O11-N12-C13 121°; O11-N12-C13-N14 147°    2.7

CNc1cccc2cncc(/N=C\C[P@@](CNO)c3ccon3)c12:

conformer  shape                                                                                                                                     relative energy (kJ/mol)
1          C1-N2-C3-C4 -5°; C10-C11-N12-C13 65°; N12-C13-C14-P15 103°; C13-C14-P15-C16 -62°; C14-P15-C16-N17 -71°; hydrogen bond N2-H···N12 1.95 Å   0.0
2          C1-N2-C3-C4 13°; C10-C11-N12-C13 59°; N12-C13-C14-P15 102°; C13-C14-P15-C16 177°; C14-P15-C16-N17 -179°; hydrogen bond N2-H···N12 1.94 Å  8.8
3          C1-N2-C3-C4 16°; C10-C11-N12-C13 71°; N12-C13-C14-P15 69°; C13-C14-P15-C16 55°; C14-P15-C16-N17 40°; hydrogen bond N2-H···N12 1.99 Å      10.2
4          C1-N2-C3-C4 12°; C10-C11-N12-C13 61°; N12-C13-C14-P15 -108°; C13-C14-P15-C16 -171°; C14-P15-C16-N17 45°; hydrogen bond N2-H···N12 1.95 Å  12.8
5          C1-N2-C3-C4 12°; C10-C11-N12-C13 75°; N12-C13-C14-P15 73°; C13-C14-P15-C16 66°; C14-P15-C16-N17 169°; hydrogen bond N2-H···N12 2.01 Å     15.1

CNc1cccc2cnnc(CO)c12:

conformer  shape                                                                                          relative energy (kJ/mol)
1          C1-N2-C3-C4 -7°; N10-C11-C12-O13 109°; C11-C12-O13-H25 -61°; hydrogen bond N2-H···O13 1.88 Å   0.0
2          C1-N2-C3-C4 -9°; N10-C11-C12-O13 -5°; C11-C12-O13-H25 6°; hydrogen bond O13-H···N10 1.89 Å     7.3
3          C1-N2-C3-C4 -8°; N10-C11-C12-O13 111°; C11-C12-O13-H25 -160°; hydrogen bond N2-H···O13 1.86 Å  9.5
4          C1-N2-C3-C4 -7°; N10-C11-C12-O13 -120°; C11-C12-O13-H25 -70°                                   17.6
5          C1-N2-C3-C4 -98°; N10-C11-C12-O13 -3°; C11-C12-O13-H25 3°; hydrogen bond O13-H···N10 1.91 Å    23.9

CNc1cccc2ncccc12:

conformer  shape             relative energy (kJ/mol)
1          C1-N2-C3-C4 11°   0.0
2          C1-N2-C3-C4 105°  10.5